Heats of reaction, calculated (isolated molecules, 298.15 K, from a machine-learned potential, ±0.6 kcal/mol):

reaction: type | heat of reaction (kcal/mol)
C=CCCCP(C)C + hydrogen bromide, Br -> CP(C)CCCCCBr: addition of hydrogen bromide to the C=C bond | -17.0
C=CCCCS + 1,3-butadiene, C=CC=C -> SCCCC1CC=CCC1: Diels-Alder reaction with 1,3-butadiene | -38.9
C=CCCC[SiH3] + hydrogen chloride, Cl -> [SiH3]CCCCCCl: addition of hydrogen chloride to the C=C bond | -14.8
CC#CCCCC=O + water, O -> CC#CCCCC(O)O: hydration of the carbonyl group | -6.5
CC#CCCCCl + chlorine, ClCl -> ClCC#CCCCCl + hydrogen chloride, Cl: chlorination of a saturated carbon | -24.6
CC#CCCCO -> CC#CCCC=O + hydrogen, [H][H]: loss of hydrogen from the alcohol | 17.2
CC#CCCC[N+](=O)[O-] + chlorine, ClCl -> CC#CC(Cl)CC[N+](=O)[O-] + hydrogen chloride, Cl: chlorination of a saturated carbon | -26.4
CC(=O)CCCF + methanol, CO -> COC(C)(O)CCCF: addition of methanol to the carbonyl group | -7.7